Heats of reaction, calculated (isolated molecules, 298.15 K, machine-learned potential, ±0.03 eV)

reaction: ΔH (eV)
CSCC=CC(C)(C)C + BrBr ⇌ CSCC(Br)C(Br)C(C)(C)C: -1.094
CSCC=CC(C)(C)C + [H][H] ⇌ CSCCCC(C)(C)C: -1.143
CSCC=CC(C)(C)C + ClCl ⇌ CC(C)(C)C=CCSCCl + Cl: -1.245
CSCC=CC(C)(C)C + Cl ⇌ CSCCC(Cl)C(C)(C)C: -0.609
CSCC=CC(C)(C)C + ClCl ⇌ CSCC=CC(C)(C)CCl + Cl: -1.253
CSCC=CC(C)(C)C + O ⇌ CSCC(O)CC(C)(C)C: -0.423
CSCC=CC(C)(C)C + Cl ⇌ CSCC(Cl)CC(C)(C)C: -0.504
CSCC=CC(C)(C)C + O ⇌ CSCCC(O)C(C)(C)C: -0.412
COCC(=O)C1CCO1 + NO ⇌ COCC(=NO)C1CCO1 + O: -0.561
COCC(=O)C1CCO1 + C ⇌ CC(=O)C1CCO1 + COC: 0.088
COCC(=O)C1CCO1 + ClCl ⇌ COCC(=O)C1CC(Cl)O1 + Cl: -1.477
COCC(=O)C1CCO1 + [H][H] ⇌ COCC(O)C1CCO1: -0.903
COCC(=O)C1CCO1 + CO ⇌ COCC(O)(OC)C1CCO1: -0.618
COCC(=O)C1CCO1 + C ⇌ CCOC + O=CC1CCO1: 0.304
COCC(=O)C1CCO1 + C#N ⇌ COCC(O)(C#N)C1CCO1: -0.729
COCC(=O)C1CCO1 + ClCl ⇌ O=C(COCCl)C1CCO1 + Cl: -1.432
Cc1ccc(C2CC2)s1 + O[N+](=O)[O-] ⇌ Cc1sc(C2CC2)cc1[N+](=O)[O-] + O: -1.317
Cc1ccc(C2CC2)s1 + ClCl ⇌ ClCc1ccc(C2CC2)s1 + Cl: -1.162
Cc1ccc(C2CC2)s1 + ClCl ⇌ Cc1ccc(C2CC2Cl)s1 + Cl: -1.226
Cc1ccc(C2CC2)s1 + O[N+](=O)[O-] ⇌ Cc1cc([N+](=O)[O-])c(C2CC2)s1 + O: -1.296
Cc1ccc(C2CC2)s1 + [H][H] ⇌ Cc1ccc(C(C)C)s1: -1.627
Cc1ccc(C2CC2)s1 + [H][H] ⇌ CCCc1ccc(C)s1: -1.579
Cc1ccc(C2CC2)s1 + ClCl ⇌ Cc1cc(Cl)c(C2CC2)s1 + Cl: -1.246
Cc1ccc(C2CC2)s1 + ClCl ⇌ Cc1sc(C2CC2)cc1Cl + Cl: -1.252
C=CC(O)S(C)(=O)=O + Br ⇌ CC(Br)C(O)S(C)(=O)=O: -0.713
C=CC(O)S(C)(=O)=O + C=CC=C ⇌ CS(=O)(=O)C(O)C1CC=CCC1: -1.711
C=CC(O)S(C)(=O)=O + C ⇌ C=C + CC(O)S(C)(=O)=O: 0.177
C=CC(O)S(C)(=O)=O + O ⇌ CC(O)C(O)S(C)(=O)=O: -0.682
C=CC(O)S(C)(=O)=O + O ⇌ CS(=O)(=O)C(O)CCO: -0.541
C=CC(O)S(C)(=O)=O + ClCl ⇌ C=CC(O)S(=O)(=O)CCl + Cl: -0.897
C=CC(O)S(C)(=O)=O + Cl ⇌ CS(=O)(=O)C(O)CCCl: -0.658
C=CC(O)S(C)(=O)=O + Cl ⇌ CC(Cl)C(O)S(C)(=O)=O: -0.633